# Computed geometry (isolated molecules, Å, at the energy minimum)

## Fc1ccc(/C=N\CS)cc1, C8H8FNS

Rotational constants (GHz): 2.130, 0.479, 0.405

19
Fc1ccc(/C=N\CS)cc1 C8H8FNS
F 2.5575 -1.9029 -2.5434
C 1.7112 -1.1146 -1.8654
C 1.8040 -1.0668 -0.4864
C 0.9192 -0.2554 0.2134
C -0.0402 0.5015 -0.4638
C -0.9919 1.4056 0.2228
N -1.6860 1.2232 1.2777
C -1.6433 -0.0434 1.9748
S -0.6045 0.0446 3.4603
C -0.0777 0.4531 -1.8601
C 0.7867 -0.3664 -2.5725
H 2.5574 -1.6507 0.0207
H 0.9988 -0.1849 1.2889
H -1.1389 2.3657 -0.2694
H -2.6571 -0.2861 2.2796
H -1.2400 -0.8716 1.3876
H -1.2161 1.1152 3.9790
H -0.7985 1.0587 -2.3936
H 0.7594 -0.4247 -3.6501

## Fc1ccc(C/N=C/CCl)cc1, C9H9ClFN

Rotational constants (GHz): 2.858, 0.244, 0.241

21
Fc1ccc(C/N=C/CCl)cc1 C9H9ClFN
F 4.3736 -1.3163 0.7170
C 3.0758 -0.9703 0.7526
C 2.7456 0.3737 0.8019
C 1.4036 0.7249 0.8413
C 0.4074 -0.2525 0.8315
C -1.0448 0.1433 0.8756
N -1.3750 0.9966 -0.2595
C -2.2626 0.5700 -1.0551
C -2.6414 1.3660 -2.2583
Cl -4.4069 1.6489 -2.2552
C 0.7777 -1.5919 0.7749
C 2.1189 -1.9651 0.7379
H 3.5285 1.1171 0.8107
H 1.1216 1.7682 0.8711
H -1.6733 -0.7538 0.9100
H -1.2383 0.7257 1.7779
H -2.7858 -0.3803 -0.9074
H -2.4178 0.8278 -3.1758
H -2.1408 2.3272 -2.2496
H 0.0141 -2.3583 0.7617
H 2.4200 -3.0010 0.6968

## Fc1ccc(C/N=C/Cc2ccccc2)cc1, C15H14FN

Rotational constants (GHz): 0.789, 0.220, 0.187

31
Fc1ccc(C/N=C/Cc2ccccc2)cc1 C15H14FN
F 1.3718 -5.2359 -0.7743
C 1.1362 -4.1598 -0.0032
C -0.1303 -3.9715 0.5119
C -0.3598 -2.8520 1.3081
C 0.6595 -1.9477 1.5868
C 0.4044 -0.7410 2.4530
N 0.8280 0.4699 1.7628
C -0.0701 1.3268 1.5051
C 0.2314 2.5682 0.7242
C -0.4190 2.5041 -0.6386
C -1.3323 3.4694 -1.0537
C -1.9192 3.3955 -2.3140
C -1.5991 2.3496 -3.1705
C -0.6903 1.3776 -2.7617
C -0.1067 1.4534 -1.5038
C 1.9259 -2.1691 1.0429
C 2.1736 -3.2765 0.2433
H -0.9126 -4.6816 0.2896
H -1.3489 -2.6853 1.7140
H -0.6552 -0.7065 2.7323
H 0.9919 -0.8176 3.3700
H -1.1159 1.1699 1.7980
H 1.3133 2.6539 0.6290
H -0.1392 3.4423 1.2624
H -1.5820 4.2874 -0.3901
H -2.6235 4.1543 -2.6244
H -2.0541 2.2903 -4.1490
H -0.4375 0.5604 -3.4225
H 0.5952 0.6936 -1.1831
H 2.7174 -1.4601 1.2411
H 3.1471 -3.4618 -0.1853

## Fc1ccc(C/N=C\c2cccs2)cc1, C12H10FNS

Rotational constants (GHz): 2.124, 0.194, 0.179

25
Fc1ccc(C/N=C\c2cccs2)cc1 C12H10FNS
F 0.0136 -5.4797 2.0693
C -0.0058 -4.2277 1.5762
C -1.0847 -3.4133 1.8668
C -1.0900 -2.1205 1.3568
C -0.0391 -1.6511 0.5706
C -0.1064 -0.2537 0.0041
N 1.1988 0.2359 -0.3916
C 1.3268 1.4359 -0.8044
C 0.3601 2.5150 -0.9891
C 0.7294 3.7802 -1.3911
C -0.3603 4.6702 -1.5220
C -1.5527 4.0692 -1.2229
S -1.3528 2.4349 -0.7788
C 1.0325 -2.4977 0.3028
C 1.0558 -3.7954 0.8050
H -1.8898 -3.7861 2.4822
H -1.9236 -1.4672 1.5823
H -0.7763 -0.2550 -0.8645
H -0.5598 0.4081 0.7502
H 2.3368 1.7395 -1.0750
H 1.7590 4.0443 -1.5824
H -0.2714 5.7018 -1.8234
H -2.5380 4.5038 -1.2410
H 1.8562 -2.1286 -0.2896
H 1.8818 -4.4629 0.6091

## N#C/C=N\CC1CCC1, C7H10N2

Rotational constants (GHz): 2.994, 0.995, 0.873

19
N#C/C=N\CC1CCC1 C7H10N2
N 0.2679 -0.3117 -3.5662
C 1.0928 -0.2419 -2.7564
C 2.1398 -0.1770 -1.7507
N 2.0413 0.4216 -0.6349
C 0.7922 1.0710 -0.2802
C 0.1222 0.2776 0.8225
C -0.5026 -1.0909 0.4686
C -1.6633 -0.7491 1.4296
C -1.2708 0.7395 1.3028
H 3.0609 -0.6894 -2.0010
H 1.0411 2.0686 0.0840
H 0.1092 1.1693 -1.1312
H 0.8046 0.1741 1.6666
H -0.8421 -1.1041 -0.5683
H 0.0822 -1.9861 0.6658
H -2.6685 -1.0355 1.1313
H -1.4682 -1.1235 2.4329
H -1.8192 1.2230 0.4936
H -1.3195 1.3642 2.1914

## N#C/C=N/CC=O, C4H4N2O

Rotational constants (GHz): 14.570, 0.984, 0.967

11
N#C/C=N/CC=O C4H4N2O
N -3.4387 1.0932 1.3104
C -2.5057 0.7422 0.7232
C -1.3914 0.2688 -0.0605
N -0.2046 0.5375 0.3001
C 0.8554 0.0228 -0.5391
C 1.8881 -0.6876 0.3107
O 2.5232 -1.6273 -0.0918
H -1.6424 -0.3127 -0.9483
H 1.3643 0.8805 -0.9891
H 0.5185 -0.6446 -1.3366
H 2.0332 -0.2728 1.3209